# Calculated molecules in contact (isolated molecules, best geometry found, against the relaxed molecules far apart, machine-learned potential, ±0.1 kcal/mol)

{"pair": "O=COCCCl with phenol (Oc1ccccc1)", "interaction_energy_kcal_per_mol": -6.7}
{"pair": "NCC(N)=S with methylamine (CN)", "interaction_energy_kcal_per_mol": -10.0}
{"pair": "propionic acid (CCC(=O)O) with methanol (CO)", "interaction_energy_kcal_per_mol": -11.1}